**Calculated geometry and vibrations (isolated molecules, Å, at the energy minimum)**

NN[C@]12CCCCN[C@@H]1C[C@@H]2CCO, C10H21N3O

35
C10H21N3O
H 0.0151 2.2555 -2.8933
H -0.3074 -3.0491 1.3575
H 2.0945 -0.0770 0.3167
H -2.1797 -0.2318 -1.8439
C 1.2618 0.5860 0.5787
H 0.6432 2.5689 -0.0853
C -0.1073 -1.9766 1.3740
C 1.2735 1.7477 -0.4216
H 2.2411 2.1208 -0.7521
H 0.7236 -1.9015 -0.6111
C 0.4760 0.8230 -1.3838
H -1.0192 -1.8072 -0.5917
H 2.4839 -0.3933 3.1539
N -1.1368 0.7486 0.4742
H -1.2751 1.9912 -1.7364
H -3.0837 0.9503 0.1849
C -1.1598 0.5335 -3.3202
H 1.3139 -2.5030 2.9013
H 1.1692 0.1891 -1.9442
H -1.8333 1.1025 -3.9704
N -2.3925 0.2293 0.0288
O -1.8545 -0.5352 -2.7077
C 1.4424 -0.4048 2.8129
H 1.6734 1.5764 2.3129
C -0.1235 -1.4667 -0.0732
H 2.0387 -1.9502 1.4196
H -1.0403 0.7138 1.4831
C 1.2202 -1.7520 2.1143
H -0.9257 -1.5268 1.9470
H -0.3932 0.0872 -3.9578
C -0.5099 1.4808 -2.3259
C -0.0044 0.0431 -0.1199
N 1.1317 0.7831 2.0023
H 0.8165 -0.3703 3.7078
H -2.6725 -0.5854 0.5686

Frequencies (harmonic, cm-1): 64, 102, 106, 141, 160, 183, 235, 248, 260, 284, 297, 326, 342, 367, 379, 440, 467, 472, 518, 534, 611, 631, 690, 719, 726, 796, 801, 837, 864, 888, 908, 929, 938, 946, 969, 995, 1018, 1053, 1069, 1083, 1102, 1106, 1129, 1137, 1150, 1168, 1176, 1190, 1200, 1227, 1241, 1250, 1256, 1268, 1294, 1300, 1306, 1320, 1330, 1347, 1372, 1378, 1389, 1393, 1394, 1404, 1428, 1468, 1476, 1479, 1490, 1491, 1493, 1499, 1505, 1526, 1528, 1666, 2988, 2990, 2994, 3010, 3023, 3031, 3034, 3036, 3040, 3046, 3068, 3071, 3075, 3078, 3100, 3131, 3433, 3487, 3553, 3561, 3580
Zero-point energy: 841.0 kJ/mol
Entropy at 298.15 K (vibrations below 60 cm^-1 counted as 60): 472.4 J/(mol K)
Rotational constants (GHz): 1.189, 0.515, 0.446

NN[C@]12CCc3c[nH]nc3[C@H]1CS[C@@H](S(N)(=O)=O)C2, C10H17N5O2S2

36
C10H17N5O2S2
H -0.6630 0.7986 -2.0239
H -2.7674 0.7811 -0.7520
H 2.0170 1.4598 0.6133
H -1.7227 3.3222 2.9927
C 0.6652 0.1751 -0.4587
H 0.5070 3.4165 0.9060
H 1.4892 -2.6464 -0.4184
C 0.1075 2.4009 0.8800
N -0.7754 3.2256 3.3315
H -0.0353 -0.7193 1.3818
H -2.8847 -3.2887 -2.8316
C 1.0851 1.5601 0.0574
C 0.7366 -0.9045 0.6378
H -0.2523 4.0886 3.3343
H 1.2814 -0.9438 -2.0513
C -1.1367 -1.2001 -1.4510
H 3.5563 0.0052 -1.8368
N 1.5976 -0.1095 -1.5684
H 1.6932 -0.8138 1.1536
S 0.0208 1.9820 2.6334
N -2.1275 -1.4861 -2.2924
O 1.3578 2.0185 3.1324
S -1.5301 2.5489 0.1544
N -2.1973 -2.8275 -2.2663
C -0.7324 0.2019 -1.1113
H -1.2299 -4.4638 -1.3166
C 0.5714 -2.3234 0.0826
H 3.1346 -1.2516 -0.8772
C -1.2894 -3.3965 -1.4395
H 0.4140 -3.0217 0.9048
H 1.3031 2.1553 -0.8307
C -1.8175 0.8078 -0.2201
O -0.8105 0.8354 2.8139
C -0.5730 -2.3599 -0.8805
H -1.9280 0.2544 0.7108
N 2.9353 -0.2812 -1.0943

Frequencies (harmonic, cm-1): 45, 57, 96, 114, 128, 142, 167, 191, 219, 240, 261, 263, 273, 292, 303, 332, 342, 353, 368, 390, 449, 464, 467, 502, 516, 520, 550, 577, 606, 649, 664, 665, 707, 716, 737, 757, 776, 804, 806, 854, 857, 878, 912, 942, 962, 970, 979, 1020, 1057, 1062, 1076, 1085, 1097, 1131, 1142, 1158, 1188, 1194, 1202, 1205, 1227, 1238, 1250, 1263, 1272, 1302, 1312, 1333, 1343, 1356, 1366, 1380, 1389, 1411, 1421, 1472, 1481, 1486, 1495, 1502, 1510, 1522, 1591, 1610, 1673, 3012, 3052, 3055, 3066, 3067, 3073, 3078, 3113, 3129, 3134, 3261, 3461, 3477, 3530, 3584, 3650, 3686
Zero-point energy: 772.3 kJ/mol
Entropy at 298.15 K (vibrations below 60 cm^-1 counted as 60): 547.1 J/(mol K)
Rotational constants (GHz): 0.575, 0.235, 0.211